# Bond strengths of ClC1=NCCO1 (calculated, gas phase, 298.15 K, machine-learned potential, ±0.4 kcal/mol)

bond: radicals formed, bond dissociation enthalpy (kcal/mol)
- C-Cl: [Cl] + [C]1=NCCO1, 96.8
- C-H: ClC1=N[CH]CO1 + [H], 88.3
- C-H: ClC1=NC[CH]O1 + [H], 96.1